Computed enthalpies of homolysis (gas phase, 298.15 K, some bonds left out, from a machine-learned potential, ±0.02 eV)

**CC(=O)NCOC(=O)C(O)N(C)C**

bond: radicals formed | enthalpy of homolysis (eV)
O-H: CC(=O)NCOC(=O)C([O])N(C)C + [H] | 4.804
N-H: CC(=O)[N]COC(=O)C(O)N(C)C + [H] | 4.793
C-O: CC(=O)NC[O] + CN(C)C(O)[C]=O | 4.399
C-H: CC(=O)N[CH]OC(=O)C(O)N(C)C + [H] | 4.321
C-N: CC([NH])=O + [CH2]OC(=O)C(O)N(C)C | 4.292
C-H: [CH2]C(=O)NCOC(=O)C(O)N(C)C + [H] | 4.266
C-N: C[C]=O + CN(C)C(O)C(=O)OC[NH] | 4.242
C-H: [CH2]N(C)C(O)C(=O)OCNC(C)=O + [H] | 4.074
C-C: [CH3] + CN(C)C(O)C(=O)OCN[C]=O | 3.880
C-C: CC(=O)NCO[C]=O + CN(C)[CH]O | 3.793
C-N: C[N]C(O)C(=O)OCNC(C)=O + [CH3] | 3.518
C-H: CC(=O)NCOC(=O)[C](O)N(C)C + [H] | 3.475
C-O: CC(=O)NCOC(=O)[CH]N(C)C + [OH] | 3.468
C-N: CC(=O)NCOC(=O)[CH]O + C[N]C | 2.935

**CC(=O)NCOC(=O)C(O)O**

N-H: CC(=O)[N]COC(=O)C(O)O + [H] | 4.805
O-H: CC(=O)NCOC(=O)C([O])O + [H] | 4.650
C-O: CC(=O)NC[O] + O=[C]C(O)O | 4.427
C-N: CC([NH])=O + [CH2]OC(=O)C(O)O | 4.308
C-H: CC(=O)N[CH]OC(=O)C(O)O + [H] | 4.278
C-H: [CH2]C(=O)NCOC(=O)C(O)O + [H] | 4.271
C-N: C[C]=O + [NH]COC(=O)C(O)O | 4.258
C-C: CC(=O)NCO[C]=O + O[CH]O | 3.940
C-C: [CH3] + O=[C]NCOC(=O)C(O)O | 3.889
C-H: CC(=O)NCOC(=O)[C](O)O + [H] | 3.753
C-O: CC(=O)NCOC(=O)[CH]O + [OH] | 3.659

**CC(=O)NCOC(=O)C(O)S**

N-H: CC(=O)[N]COC(=O)C(O)S + [H] | 4.779
O-H: CC(=O)NCOC(=O)C([O])S + [H] | 4.599
C-O: CC(=O)NC[O] + O=[C]C(O)S | 4.392
C-H: CC(=O)N[CH]OC(=O)C(O)S + [H] | 4.288
C-N: CC([NH])=O + [CH2]OC(=O)C(O)S | 4.280
C-H: [CH2]C(=O)NCOC(=O)C(O)S + [H] | 4.268
C-N: C[C]=O + [NH]COC(=O)C(O)S | 4.231
C-C: [CH3] + O=[C]NCOC(=O)C(O)S | 3.882
S-H: CC(=O)NCOC(=O)C(O)[S] + [H] | 3.810
C-C: CC(=O)NCO[C]=O + O[CH]S | 3.685
C-H: CC(=O)NCOC(=O)[C](O)S + [H] | 3.552
C-O: CC(=O)NCOC(=O)[CH]S + [OH] | 3.427
C-S: CC(=O)NCOC(=O)[CH]O + [SH] | 2.518

**CC(=O)NCOC(=O)C(O)S(C)(=O)=O**

N-H: CC(=O)[N]COC(=O)C(O)S(C)(=O)=O + [H] | 4.772
C-H: [CH2]S(=O)(=O)C(O)C(=O)OCNC(C)=O + [H] | 4.544
C-O: CC(=O)NC[O] + CS(=O)(=O)C(O)[C]=O | 4.518
C-N: CC([NH])=O + [CH2]OC(=O)C(O)S(C)(=O)=O | 4.364
C-H: CC(=O)N[CH]OC(=O)C(O)S(C)(=O)=O + [H] | 4.337
C-H: [CH2]C(=O)NCOC(=O)C(O)S(C)(=O)=O + [H] | 4.297
C-N: C[C]=O + CS(=O)(=O)C(O)C(=O)OC[NH] | 4.286
C-O: CC(=O)NCOC(=O)[CH]S(C)(=O)=O + [OH] | 4.096
C-C: [CH3] + CS(=O)(=O)C(O)C(=O)OCN[C]=O | 3.996
C-O: [CH2]NC(C)=O + CS(=O)(=O)C(O)C([O])=O | 3.987
C-H: CC(=O)NCOC(=O)[C](O)S(C)(=O)=O + [H] | 3.958
C-C: CC(=O)NCO[C]=O + CS(=O)(=O)[CH]O | 3.697
C-S: CC(=O)NCOC(=O)C(O)[S](=O)=O + [CH3] | 3.168
C-S: CC(=O)NCOC(=O)[CH]O + C[S](=O)=O | 2.317

**CC(=O)NCOC(=O)C(O)[N+](=O)[O-]**

N-H: CC(=O)[N]COC(=O)C(O)[N+](=O)[O-] + [H] | 4.852
O-H: CC(=O)NCOC(=O)C([O])[N+](=O)[O-] + [H] | 4.804
C-O: CC(=O)NC[O] + O=[C]C(O)[N+](=O)[O-] | 4.450
C-N: CC([NH])=O + [CH2]OC(=O)C(O)[N+](=O)[O-] | 4.318
C-H: CC(=O)N[CH]OC(=O)C(O)[N+](=O)[O-] + [H] | 4.308
C-H: [CH2]C(=O)NCOC(=O)C(O)[N+](=O)[O-] + [H] | 4.270
C-N: C[C]=O + [NH]COC(=O)C(O)[N+](=O)[O-] | 4.246
C-O: CC(=O)NCOC(=O)[CH][N+](=O)[O-] + [OH] | 4.184
C-H: CC(=O)NCOC(=O)[C](O)[N+](=O)[O-] + [H] | 3.954
C-O: [CH2]NC(C)=O + [O]C(=O)C(O)[N+](=O)[O-] | 3.951
C-C: [CH3] + O=[C]NCOC(=O)C(O)[N+](=O)[O-] | 3.911
C-C: CC(=O)NCO[C]=O + O=[N+]([O-])[CH]O | 3.307
C-N: CC(=O)NCOC(=O)[CH]O + O=[N+][O-] | 1.851

**CC(=O)OC(O)C(=O)OCBr**

O-H: CC(=O)OC([O])C(=O)OCBr + [H] | 4.739
C-H: CC(=O)OC(O)C(=O)O[CH]Br + [H] | 4.300
C-O: C[C]=O + [O]C(O)C(=O)OCBr | 4.288
C-H: [CH2]C(=O)OC(O)C(=O)OCBr + [H] | 4.255
C-O: CC(=O)OC(O)[C]=O + [O]CBr | 4.163
C-C: [CH3] + O=[C]OC(O)C(=O)OCBr | 4.127
C-O: CC(=O)O[CH]C(=O)OCBr + [OH] | 4.058
C-H: CC(=O)O[C](O)C(=O)OCBr + [H] | 3.914
C-C: CC(=O)O[CH]O + O=[C]OCBr | 3.815
C-O: CC(=O)OC(O)C([O])=O + [CH2]Br | 3.787
C-O: CC([O])=O + O=C([CH]O)OCBr | 3.260

**CC(=O)OC(O)C(=O)OCC#N**

O-H: CC(=O)OC([O])C(=O)OCC#N + [H] | 4.755
C-O: CC(=O)OC(O)[C]=O + N#CC[O] | 4.356
C-O: C[C]=O + N#CCOC(=O)C([O])O | 4.340
C-H: [CH2]C(=O)OC(O)C(=O)OCC#N + [H] | 4.282
C-C: [CH3] + N#CCOC(=O)C(O)O[C]=O | 4.169
C-O: CC(=O)O[CH]C(=O)OCC#N + [OH] | 4.002
C-H: CC(=O)OC(O)C(=O)O[CH]C#N + [H] | 3.961
C-H: CC(=O)O[C](O)C(=O)OCC#N + [H] | 3.892
C-C: CC(=O)O[CH]O + N#CCO[C]=O | 3.884
C-O: CC(=O)OC(O)C([O])=O + [CH2]C#N | 3.374
C-O: CC([O])=O + N#CCOC(=O)[CH]O | 3.307

**CC(=O)OC(O)C(=O)OCC(C)(C)C**

O-H: CC(=O)OC([O])C(=O)OCC(C)(C)C + [H] | 4.680
C-H: [CH2]C(C)(C)COC(=O)C(O)OC(C)=O + [H] | 4.437
C-O: CC(=O)OC(O)[C]=O + CC(C)(C)C[O] | 4.369
C-H: CC(=O)OC(O)C(=O)O[CH]C(C)(C)C + [H] | 4.303
C-H: [CH2]C(=O)OC(O)C(=O)OCC(C)(C)C + [H] | 4.288
C-O: C[C]=O + CC(C)(C)COC(=O)C([O])O | 4.270
C-C: [CH3] + CC(C)(C)COC(=O)C(O)O[C]=O | 4.114
C-O: CC(=O)O[CH]C(=O)OCC(C)(C)C + [OH] | 4.045
C-O: CC(=O)OC(O)C([O])=O + [CH2]C(C)(C)C | 4.038
C-H: CC(=O)O[C](O)C(=O)OCC(C)(C)C + [H] | 3.855
C-C: C[C](C)COC(=O)C(O)OC(C)=O + [CH3] | 3.841
C-C: CC(=O)O[CH]O + CC(C)(C)CO[C]=O | 3.823
C-O: CC([O])=O + CC(C)(C)COC(=O)[CH]O | 3.332